# Conformers (computed, isolated molecules, atoms numbered as in the SMILES, hydrogens last, ±0.004 eV)

## C#Cc1nccc2nccc(N(B(O)O)[C@H](NO)C3CCC3)c12

{"conformer": "1", "shape": "C10-C11-N12-B13 -116°; C11-N12-B13-O14 -179°; N12-B13-O14-H29 -176°; N12-B13-O15-H30 0°; C11-N12-C16-N17 -125°; hydrogen bond N17-H···O14 2.13 Å", "relative_energy_ev": 0.000}
{"conformer": "2", "shape": "C10-C11-N12-B13 115°; C11-N12-B13-O14 -176°; N12-B13-O14-H29 178°; N12-B13-O15-H30 3°; C11-N12-C16-N17 90°", "relative_energy_ev": 0.039}
{"conformer": "3", "shape": "C10-C11-N12-B13 -92°; C11-N12-B13-O14 6°; N12-B13-O14-H29 -175°; N12-B13-O15-H30 19°; C11-N12-C16-N17 106°; hydrogen bond O15-H···O18 1.84 Å", "relative_energy_ev": 0.104}
{"conformer": "4", "shape": "C10-C11-N12-B13 -112°; C11-N12-B13-O14 2°; N12-B13-O14-H29 0°; N12-B13-O15-H30 -176°; C11-N12-C16-N17 -132°; hydrogen bond N17-H···O15 2.09 Å", "relative_energy_ev": 0.113}
{"conformer": "5", "shape": "C10-C11-N12-B13 -105°; C11-N12-B13-O14 3°; N12-B13-O14-H29 -173°; N12-B13-O15-H30 -176°; C11-N12-C16-N17 63°", "relative_energy_ev": 0.150}

## C#Cc1ncccc1/C(N)=C(Br)/C=N/O

{"conformer": "1", "shape": "C7-C8-C9-N10 -76°; C8-C9-N10-H20 -26°; C9-C11-C13-N14 4°; C13-N14-O15-H23 -178°; hydrogen bond N10-H···N14 1.99 Å", "relative_energy_ev": 0.000}
{"conformer": "2", "shape": "C7-C8-C9-N10 110°; C8-C9-N10-H20 150°; C9-C11-C13-N14 174°; C13-N14-O15-H23 -179°", "relative_energy_ev": 0.172}
{"conformer": "3", "shape": "C7-C8-C9-N10 86°; C8-C9-N10-H20 -155°; C9-C11-C13-N14 -175°; C13-N14-O15-H23 180°", "relative_energy_ev": 0.225}